# Bond dissociation enthalpy by substituent, calculated (isolated molecules, 298.15 K, from a machine-learned potential, ±0.02 eV)

substituent	molecule	product	bond dissociation enthalpy (eV)
bromo	NCCNC(=O)OCBr	NCCN[C]=O + [O]CBr	4.080
chloro	NCCNC(=O)OCCl	NCCN[C]=O + [O]CCl	4.095
fluoro	NCCNC(=O)OCF	NCCN[C]=O + [O]CF	4.113
methoxy	COCOC(=O)NCCN	COC[O] + NCCN[C]=O	4.134
methylthio	CSCOC(=O)NCCN	CSC[O] + NCCN[C]=O	4.146
acetoxy	CC(=O)OCOC(=O)NCCN	CC(=O)OC[O] + NCCN[C]=O	4.176
dimethylamino	CN(C)COC(=O)NCCN	CN(C)C[O] + NCCN[C]=O	4.234
carbamoyl	NCCNC(=O)OCC(N)=O	NCCN[C]=O + NC(=O)C[O]	4.243
amino	NCCNC(=O)OCN	NCCN[C]=O + NC[O]	4.251
tert-butyl	CC(C)(C)COC(=O)NCCN	CC(C)(C)C[O] + NCCN[C]=O	4.254
ethynyl	C#CCOC(=O)NCCN	C#CC[O] + NCCN[C]=O	4.263
acetyl	CC(=O)COC(=O)NCCN	CC(=O)C[O] + NCCN[C]=O	4.268
formyl	NCCNC(=O)OCC=O	NCCN[C]=O + [O]CC=O	4.270
aminomethyl	NCCNC(=O)OCCN	NCCN[C]=O + NCC[O]	4.275
cyclopropyl	NCCNC(=O)OCC1CC1	NCCN[C]=O + [O]CC1CC1	4.275
isopropyl	CC(C)COC(=O)NCCN	CC(C)C[O] + NCCN[C]=O	4.278
vinyl	C=CCOC(=O)NCCN	C=CC[O] + NCCN[C]=O	4.283
ethyl	CCCOC(=O)NCCN	CCC[O] + NCCN[C]=O	4.283
methyl	CCOC(=O)NCCN	CC[O] + NCCN[C]=O	4.288
H	COC(=O)NCCN	C[O] + NCCN[C]=O	4.290
mercapto	NCCNC(=O)OCS	NCCN[C]=O + [O]CS	4.291
phenyl	NCCNC(=O)OCc1ccccc1	NCCN[C]=O + [O]Cc1ccccc1	4.293
hydroxymethyl	NCCNC(=O)OCCO	NCCN[C]=O + [O]CCO	4.297
benzyl	NCCNC(=O)OCCc1ccccc1	NCCN[C]=O + [O]CCc1ccccc1	4.298
hydroxy	NCCNC(=O)OCO	NCCN[C]=O + [O]CO	4.299
methylsulfonyl	CS(=O)(=O)COC(=O)NCCN	CS(=O)(=O)C[O] + NCCN[C]=O	4.316
trifluoromethyl	NCCNC(=O)OCC(F)(F)F	NCCN[C]=O + [O]CC(F)(F)F	4.318
nitro	NCCNC(=O)OC[N+](=O)[O-]	NCCN[C]=O + [O]C[N+](=O)[O-]	4.326
cyano	N#CCOC(=O)NCCN	N#CC[O] + NCCN[C]=O	4.343
carboxy	NCCNC(=O)OCC(=O)O	NCCN[C]=O + [O]CC(=O)O	4.366
acetamido	CC(=O)NCOC(=O)NCCN	CC(=O)NC[O] + NCCN[C]=O	4.370
methoxycarbonyl	COC(=O)COC(=O)NCCN	COC(=O)C[O] + NCCN[C]=O	4.404

substituent	molecule	product	bond dissociation enthalpy (eV)
dimethylamino	CN(C)c1ccncc1C(=O)O	CN(C)c1c[c]ncc1C(=O)O + [H]	4.662
cyclopropyl	O=C(O)c1cnccc1C1CC1	O=C(O)c1cn[c]cc1C1CC1 + [H]	4.662
isopropyl	CC(C)c1ccncc1C(=O)O	CC(C)c1c[c]ncc1C(=O)O + [H]	4.665
methyl	Cc1ccncc1C(=O)O	Cc1c[c]ncc1C(=O)O + [H]	4.666
ethyl	CCc1ccncc1C(=O)O	CCc1c[c]ncc1C(=O)O + [H]	4.666
H	3-carboxypyridine, O=C(O)c1cccnc1	O=C(O)c1cc[c]nc1 + [H]	4.666
methylthio	CSc1ccncc1C(=O)O	CSc1c[c]ncc1C(=O)O + [H]	4.667
aminomethyl	NCc1ccncc1C(=O)O	NCc1c[c]ncc1C(=O)O + [H]	4.667
methoxy	COc1ccncc1C(=O)O	COc1c[c]ncc1C(=O)O + [H]	4.668
benzyl	O=C(O)c1cnccc1Cc1ccccc1	O=C(O)c1cn[c]cc1Cc1ccccc1 + [H]	4.668
tert-butyl	CC(C)(C)c1ccncc1C(=O)O	CC(C)(C)c1c[c]ncc1C(=O)O + [H]	4.669
hydroxymethyl	O=C(O)c1cnccc1CO	O=C(O)c1cn[c]cc1CO + [H]	4.671
phenyl	O=C(O)c1cnccc1-c1ccccc1	O=C(O)c1cn[c]cc1-c1ccccc1 + [H]	4.671
vinyl	C=Cc1ccncc1C(=O)O	C=Cc1c[c]ncc1C(=O)O + [H]	4.672
acetyl	CC(=O)c1ccncc1C(=O)O	CC(=O)c1c[c]ncc1C(=O)O + [H]	4.672
amino	Nc1ccncc1C(=O)O	Nc1c[c]ncc1C(=O)O + [H]	4.674
methoxycarbonyl	COC(=O)c1ccncc1C(=O)O	COC(=O)c1c[c]ncc1C(=O)O + [H]	4.680
bromo	O=C(O)c1cnccc1Br	O=C(O)c1cn[c]cc1Br + [H]	4.682
ethynyl	C#Cc1ccncc1C(=O)O	C#Cc1c[c]ncc1C(=O)O + [H]	4.682
acetoxy	CC(=O)Oc1ccncc1C(=O)O	CC(=O)Oc1c[c]ncc1C(=O)O + [H]	4.683
hydroxy	O=C(O)c1cnccc1O	O=C(O)c1cn[c]cc1O + [H]	4.684
carboxy	O=C(O)c1ccncc1C(=O)O	O=C(O)c1c[c]ncc1C(=O)O + [H]	4.684
acetamido	CC(=O)Nc1ccncc1C(=O)O	CC(=O)Nc1c[c]ncc1C(=O)O + [H]	4.685
chloro	O=C(O)c1cnccc1Cl	O=C(O)c1cn[c]cc1Cl + [H]	4.686
mercapto	O=C(O)c1cnccc1S	O=C(O)c1cn[c]cc1S + [H]	4.688
formyl	O=Cc1ccncc1C(=O)O	O=Cc1c[c]ncc1C(=O)O + [H]	4.688
methylsulfonyl	CS(=O)(=O)c1ccncc1C(=O)O	CS(=O)(=O)c1c[c]ncc1C(=O)O + [H]	4.693
fluoro	O=C(O)c1cnccc1F	O=C(O)c1cn[c]cc1F + [H]	4.694
trifluoromethyl	O=C(O)c1cnccc1C(F)(F)F	O=C(O)c1cn[c]cc1C(F)(F)F + [H]	4.697
carbamoyl	NC(=O)c1ccncc1C(=O)O	NC(=O)c1c[c]ncc1C(=O)O + [H]	4.699
cyano	N#Cc1ccncc1C(=O)O	N#Cc1c[c]ncc1C(=O)O + [H]	4.702
nitro	O=C(O)c1cnccc1[N+](=O)[O-]	O=C(O)c1cn[c]cc1[N+](=O)[O-] + [H]	4.710

substituent	molecule	product	bond dissociation enthalpy (eV)
mercapto	NCC(N)CS	N[CH]CN + [CH2]S	3.323
methoxycarbonyl	COC(=O)CC(N)CN	[CH2]C(=O)OC + N[CH]CN	3.446
methoxy	COCC(N)CN	[CH2]OC + N[CH]CN	3.447
cyclobutyl	NCC(N)CC1CCC1	N[CH]CN + [CH2]C1CCC1	3.467
tert-butyl	CC(C)(C)CC(N)CN	[CH2]C(C)(C)C + N[CH]CN	3.468
carboxy	NCC(N)CC(=O)O	N[CH]CN + [CH2]C(=O)O	3.509
isopropyl	CC(C)CC(N)CN	[CH2]C(C)C + N[CH]CN	3.509
hydroxy	NCC(N)CO	N[CH]CN + [CH2]O	3.532
H	CC(N)CN	[CH3] + N[CH]CN	3.575
bromo	NCC(N)CBr	N[CH]CN + [CH2]Br	3.596
trifluoromethoxy	NCC(N)COC(F)(F)F	N[CH]CN + [CH2]OC(F)(F)F	3.630
nitro	NCC(N)C[N+](=O)[O-]	N[CH]CN + [CH2][N+](=O)[O-]	3.646
fluoro	NCC(N)CF	N[CH]CN + [CH2]F	3.665
methylsulfonyl	CS(=O)(=O)CC(N)CN	[CH2]S(C)(=O)=O + N[CH]CN	3.757